Computed isomers (gas phase, 298.15 K):

**C9H13NO (±0.9 kJ/mol)**

isomer	relative enthalpy (kJ/mol)
C=C(C)/C(=C\C(N)=O)C1CC1	2.4
C=C(C)/C(=C/C(N)=O)C1CC1	0.0

**C13H17NO2 (±3 kJ/mol)**

isomer	relative enthalpy (kJ/mol)
CC(C)[C@H]1CC[C@@H]1c1ccc([N+](=O)[O-])cc1	349.2
C=C(CO/C=C\N(C)C)Oc1ccccc1	296.3
COC(=O)C/C=C/c1cccc(N(C)C)c1	123.3
N[C@H](Cc1ccccc1)C(=O)OCC1CC1	109.7
CC(C)(C)[C@H]1COC(=O)[C@@H]1c1ccncc1	25.8
CC(=O)CC(=O)N(C)Cc1ccc(C)cc1	24.9
CC(C)(C)c1cccc(C(=O)NCC=O)c1	16.7
CC(C)(C)CC(=O)Nc1cccc(C=O)c1	0.0